# Calculated conformers (isolated molecules, atoms numbered as in the SMILES, hydrogens last, ±0.1 kcal/mol)

## CC(=O)O[C@H]1CC[C@H](c2ccc(N)cc2)C1=O

conformer,shape,relative energy (kcal/mol)
1,C1-C2-O4-C5 -177°; C2-O4-C5-C6 -72°; C7-C8-C9-C10 -65°; C11-C12-N13-H29 -27°,0.00
2,C1-C2-O4-C5 -177°; C2-O4-C5-C6 -72°; C7-C8-C9-C10 0°; C11-C12-N13-H29 -156°,0.13
3,C1-C2-O4-C5 173°; C2-O4-C5-C6 153°; C7-C8-C9-C10 107°; C11-C12-N13-H29 27°,0.51
4,C1-C2-O4-C5 179°; C2-O4-C5-C6 88°; C7-C8-C9-C10 -178°; C11-C12-N13-H29 156°,0.89
5,C1-C2-O4-C5 -177°; C2-O4-C5-C6 -68°; C7-C8-C9-C10 176°; C11-C12-N13-H29 27°,1.08

## CC(=O)O[C@H]1CC[C@@H](c2cccs2)C1=O

conformer,shape,relative energy (kcal/mol)
1,C1-C2-O4-C5 -177°; C2-O4-C5-C6 -70°; C7-C8-C9-C10 75°,0.00
2,C1-C2-O4-C5 180°; C2-O4-C5-C6 86°; C7-C8-C9-C10 142°,0.09
3,C1-C2-O4-C5 -177°; C2-O4-C5-C6 -69°; C7-C8-C9-C10 -121°,0.10
4,C1-C2-O4-C5 -177°; C2-O4-C5-C6 -68°; C7-C8-C9-C10 105°,0.50
5,C1-C2-O4-C5 179°; C2-O4-C5-C6 86°; C7-C8-C9-C10 -147°,0.73

## CC(=O)O[C@H]1CC[C@H](c2ccncc2)C1=O

conformer,shape,relative energy (kcal/mol)
1,C1-C2-O4-C5 -177°; C2-O4-C5-C6 -72°; C7-C8-C9-C10 3°,0.00
2,C1-C2-O4-C5 -176°; C2-O4-C5-C6 -72°; C7-C8-C9-C10 -69°,0.19
3,C1-C2-O4-C5 173°; C2-O4-C5-C6 152°; C7-C8-C9-C10 10°,1.02
4,C1-C2-O4-C5 179°; C2-O4-C5-C6 87°; C7-C8-C9-C10 -177°,1.11
5,C1-C2-O4-C5 178°; C2-O4-C5-C6 86°; C7-C8-C9-C10 -64°,1.32